Bond lengths and angles (computed, gas phase, atoms numbered as in the SMILES, hydrogens last)

Cc1cc(/N=N/c2cc(OC(=O)c3cnccn3)c(C=O)o2)ns1

| bond | length (Å) |
| --- | --- |
| C1-C2 | 1.493 |
| C2:C3 | 1.365 |
| C3:C4 | 1.424 |
| C4-N5 | 1.406 |
| N5=N6 | 1.262 |
| N6-C7 | 1.381 |
| C7:C8 | 1.373 |
| C8:C9 | 1.406 |
| C9-O10 | 1.363 |
| O10-C11 | 1.380 |
| C11=O12 | 1.190 |
| C11-C13 | 1.491 |
| C13:C14 | 1.393 |
| C14:N15 | 1.335 |
| N15:C16 | 1.330 |
| C16:C17 | 1.394 |
| C17:N18 | 1.327 |
| C9:C19 | 1.374 |
| C19-C20 | 1.451 |
| C20=O21 | 1.214 |
| C19:O22 | 1.359 |
| C4:N23 | 1.320 |
| N23:S24 | 1.636 |
| S24:C2 | 1.717 |
| O22:C7 | 1.349 |
| N18:C13 | 1.334 |
| C1-H25 | 1.089 |
| C1-H26 | 1.087 |
| C1-H27 | 1.089 |
| C3-H28 | 1.077 |
| C8-H29 | 1.074 |
| C14-H30 | 1.080 |
| C16-H31 | 1.082 |
| C17-H32 | 1.081 |
| C20-H33 | 1.101 |

| angle | value (degrees) |
| --- | --- |
| C1-C2-C3 | 128.9 |
| C1-C2-S24 | 123.2 |
| C3-C2-S24 | 108.0 |
| C2-C3-C4 | 110.3 |
| C3-C4-N5 | 127.2 |
| C3-C4-N23 | 117.0 |
| N5-C4-N23 | 115.7 |
| C4-N5-N6 | 112.5 |
| N5-N6-C7 | 112.3 |
| N6-C7-C8 | 134.6 |
| N6-C7-O22 | 113.8 |
| C8-C7-O22 | 111.6 |
| C7-C8-C9 | 104.6 |
| C8-C9-O10 | 126.0 |

CC(=O)N[C@@H]1CSN[C@@H](Cl)C[C@@H]1N

| bond | length (Å) |
| --- | --- |
| C1-C2 | 1.509 |
| C2=O3 | 1.221 |
| C2-N4 | 1.357 |
| N4-C5 | 1.449 |
| C5-C6 | 1.530 |
| C6-S7 | 1.795 |
| S7-N8 | 1.709 |
| N8-C9 | 1.422 |
| C9-Cl10 | 1.832 |
| C9-C11 | 1.519 |
| C11-C12 | 1.542 |
| C12-N13 | 1.463 |
| C12-C5 | 1.535 |
| C1-H14 | 1.088 |
| C1-H15 | 1.088 |
| C1-H16 | 1.087 |
| N4-H17 | 1.007 |
| C5-H18 | 1.091 |
| C6-H19 | 1.090 |
| C6-H20 | 1.091 |
| N8-H21 | 1.010 |
| C9-H22 | 1.087 |
| C11-H23 | 1.090 |
| C11-H24 | 1.090 |
| C12-H25 | 1.092 |
| N13-H26 | 1.013 |
| N13-H27 | 1.011 |

| angle | value (degrees) |
| --- | --- |
| C1-C2-O3 | 122.1 |
| C1-C2-N4 | 115.8 |
| O3-C2-N4 | 122.1 |
| C2-N4-C5 | 121.6 |
| N4-C5-C6 | 109.1 |
| N4-C5-C12 | 107.1 |
| C6-C5-C12 | 116.8 |
| C5-C6-S7 | 114.2 |
| C6-S7-N8 | 97.1 |
| S7-N8-C9 | 118.2 |
| N8-C9-Cl10 | 113.3 |
| N8-C9-C11 | 112.9 |
| Cl10-C9-C11 | 107.7 |
| C9-C11-C12 | 115.6 |

CC(=O)N[C@@H]1CSN[C@H](Cl)C[C@@H]1N

| bond | length (Å) |
| --- | --- |
| C1-C2 | 1.509 |
| C2=O3 | 1.219 |
| C2-N4 | 1.362 |
| N4-C5 | 1.449 |
| C5-C6 | 1.525 |
| C6-S7 | 1.801 |
| S7-N8 | 1.700 |
| N8-C9 | 1.420 |
| C9-Cl10 | 1.836 |
| C9-C11 | 1.516 |
| C11-C12 | 1.534 |
| C12-N13 | 1.461 |
| C12-C5 | 1.548 |
| C1-H14 | 1.088 |
| C1-H15 | 1.088 |
| C1-H16 | 1.087 |
| N4-H17 | 1.006 |
| C5-H18 | 1.092 |
| C6-H19 | 1.091 |
| C6-H20 | 1.089 |
| N8-H21 | 1.009 |
| C9-H22 | 1.087 |
| C11-H23 | 1.090 |
| C11-H24 | 1.089 |
| C12-H25 | 1.093 |
| N13-H26 | 1.014 |
| N13-H27 | 1.014 |

| angle | value (degrees) |
| --- | --- |
| C1-C2-O3 | 121.8 |
| C1-C2-N4 | 115.5 |
| O3-C2-N4 | 122.7 |
| C2-N4-C5 | 122.6 |
| N4-C5-C6 | 109.9 |
| N4-C5-C12 | 111.4 |
| C6-C5-C12 | 115.6 |
| C5-C6-S7 | 113.8 |
| C6-S7-N8 | 96.7 |
| S7-N8-C9 | 119.2 |
| N8-C9-Cl10 | 113.0 |
| N8-C9-C11 | 113.4 |
| Cl10-C9-C11 | 107.6 |
| C9-C11-C12 | 115.2 |

N#Cc1ccc([C@@H]2C(=O)NC(=O)[C@H]2C(=O)O)cc1

| bond | length (Å) |
| --- | --- |
| N1#C2 | 1.158 |
| C2-C3 | 1.435 |
| C3:C4 | 1.395 |
| C4:C5 | 1.388 |
| C5:C6 | 1.394 |
| C6-C7 | 1.507 |
| C7-C8 | 1.524 |
| C8=O9 | 1.199 |
| C8-N10 | 1.397 |
| N10-C11 | 1.367 |
| C11=O12 | 1.212 |
| C11-C13 | 1.517 |
| C13-C14 | 1.526 |
| C14=O15 | 1.199 |
| C14-O16 | 1.331 |
| C6:C17 | 1.395 |
| C17:C18 | 1.387 |
| C18:C3 | 1.396 |
| C13-C7 | 1.534 |
| C4-H19 | 1.080 |
| C5-H20 | 1.081 |
| C7-H21 | 1.093 |
| N10-H22 | 1.008 |
| C13-H23 | 1.094 |
| O16-H24 | 0.975 |
| C17-H25 | 1.081 |
| C18-H26 | 1.080 |

| angle | value (degrees) |
| --- | --- |
| N1-C2-C3 | 179.7 |
| C2-C3-C4 | 119.9 |
| C2-C3-C18 | 119.9 |
| C4-C3-C18 | 120.2 |
| C3-C4-C5 | 119.7 |
| C4-C5-C6 | 120.5 |
| C5-C6-C7 | 121.7 |
| C5-C6-C17 | 119.5 |
| C7-C6-C17 | 118.7 |
| C6-C7-C8 | 114.5 |
| C6-C7-C13 | 114.3 |
| C8-C7-C13 | 104.0 |
| C7-C8-O9 | 128.2 |
| C7-C8-N10 | 107.5 |

COC(=O)C[C@@H](C)CC(C)=O

| bond | length (Å) |
| --- | --- |
| C1-O2 | 1.433 |
| O2-C3 | 1.336 |
| C3=O4 | 1.209 |
| C3-C5 | 1.502 |
| C5-C6 | 1.538 |
| C6-C7 | 1.523 |
| C6-C8 | 1.526 |
| C8-C9 | 1.518 |
| C9-C10 | 1.502 |
| C9=O11 | 1.213 |
| C1-H12 | 1.084 |
| C1-H13 | 1.087 |
| C1-H14 | 1.087 |
| C5-H15 | 1.090 |
| C5-H16 | 1.089 |
| C6-H17 | 1.091 |
| C7-H18 | 1.091 |
| C7-H19 | 1.090 |
| C7-H20 | 1.090 |
| C8-H21 | 1.096 |
| C8-H22 | 1.092 |
| C10-H23 | 1.091 |
| C10-H24 | 1.090 |
| C10-H25 | 1.085 |

| angle | value (degrees) |
| --- | --- |
| C1-O2-C3 | 114.6 |
| O2-C3-O4 | 123.6 |
| O2-C3-C5 | 111.9 |
| O4-C3-C5 | 124.4 |
| C3-C5-C6 | 111.8 |
| C5-C6-C7 | 109.1 |
| C5-C6-C8 | 111.6 |
| C7-C6-C8 | 110.8 |
| C6-C8-C9 | 114.5 |
| C8-C9-C10 | 116.4 |
| C8-C9-O11 | 121.5 |
| C10-C9-O11 | 122.1 |